Vibrations, computed (gas phase, harmonic):

**O=C(N[C@H]1CC[C@H]2SCNCC[C@@H]2N1)[C@H]1C[C@@H](O)CO[C@@]1(S)Br, C14H24BrN3O3S2**

Frequencies (harmonic, cm-1): 13, 23, 43, 61, 66, 77, 104, 108, 143, 154, 166, 181, 209, 221, 230, 239, 256, 264, 272, 276, 294, 316, 324, 329, 347, 373, 388, 393, 414, 428, 467, 480, 485, 500, 530, 541, 568, 587, 605, 639, 685, 694, 716, 736, 771, 796, 808, 831, 877, 887, 908, 918, 930, 950, 953, 976, 990, 996, 1003, 1016, 1030, 1042, 1085, 1088, 1095, 1115, 1118, 1125, 1129, 1142, 1149, 1152, 1166, 1171, 1194, 1222, 1226, 1236, 1254, 1260, 1266, 1268, 1294, 1305, 1312, 1320, 1326, 1333, 1341, 1353, 1353, 1364, 1368, 1383, 1400, 1405, 1416, 1417, 1419, 1449, 1468, 1475, 1489, 1489, 1493, 1501, 1511, 1517, 1521, 1551, 1734, 2671, 2942, 2990, 3005, 3022, 3028, 3036, 3041, 3050, 3051, 3058, 3068, 3077, 3083, 3084, 3100, 3105, 3122, 3124, 3130, 3536, 3549, 3570, 3843
Zero-point energy: 10.643 eV
Entropy at 298.15 K (vibrations below 60 cm^-1 counted as 60): 664.4 J/(mol K)
Rotational constants (GHz): 0.373, 0.117, 0.105

**CNc1ccccc1Oc1ccc(N(C)C)cn1, C14H17N3O**

Frequencies (harmonic, cm-1): 19, 24, 52, 64, 89, 97, 141, 184, 199, 219, 248, 253, 294, 303, 320, 336, 395, 406, 450, 452, 461, 477, 524, 543, 568, 576, 619, 626, 652, 715, 752, 759, 771, 798, 841, 845, 860, 902, 911, 943, 968, 980, 982, 1033, 1058, 1079, 1090, 1113, 1122, 1147, 1152, 1172, 1176, 1188, 1192, 1217, 1238, 1276, 1293, 1318, 1326, 1340, 1358, 1374, 1419, 1450, 1463, 1477, 1481, 1496, 1500, 1505, 1506, 1509, 1521, 1529, 1538, 1562, 1616, 1637, 1656, 1664, 2963, 2972, 2996, 3083, 3088, 3096, 3135, 3136, 3154, 3185, 3196, 3200, 3208, 3208, 3215, 3221, 3609
Zero-point energy: 7.940 eV
Entropy at 298.15 K (vibrations below 60 cm^-1 counted as 60): 546.6 J/(mol K)
Rotational constants (GHz): 0.885, 0.213, 0.200

**CCc1nc2ccc(Cl)cc2[nH]1, C9H9ClN2**

Frequencies (harmonic, cm-1): 10, 70, 146, 177, 233, 237, 296, 322, 363, 410, 431, 466, 487, 563, 610, 672, 716, 742, 766, 790, 831, 850, 856, 939, 964, 971, 1022, 1080, 1088, 1097, 1139, 1210, 1245, 1277, 1302, 1314, 1349, 1364, 1415, 1445, 1485, 1490, 1506, 1510, 1514, 1590, 1627, 1671, 3045, 3052, 3110, 3127, 3136, 3206, 3211, 3220, 3672
Zero-point energy: 4.490 eV
Entropy at 298.15 K (vibrations below 60 cm^-1 counted as 60): 422.0 J/(mol K)
Rotational constants (GHz): 2.703, 0.388, 0.351

**O=C[C@H]1C[C@@H](O)C(=O)O1, C5H6O4**

Frequencies (harmonic, cm-1): 72, 90, 115, 244, 257, 356, 391, 415, 419, 518, 604, 681, 759, 827, 915, 954, 1016, 1072, 1092, 1129, 1164, 1188, 1214, 1275, 1283, 1334, 1354, 1394, 1408, 1425, 1500, 1793, 1861, 2956, 2995, 3064, 3092, 3156, 3777
Zero-point energy: 3.047 eV
Entropy at 298.15 K (vibrations below 60 cm^-1 counted as 60): 378.4 J/(mol K)
Rotational constants (GHz): 3.529, 1.094, 0.886

**C[S@](=O)/C=C\C(C=O)C=O, C6H8O3S**

Frequencies (harmonic, cm-1): 40, 55, 83, 101, 137, 179, 218, 232, 244, 288, 324, 362, 490, 577, 629, 679, 690, 726, 731, 828, 908, 953, 977, 980, 1045, 1050, 1094, 1119, 1231, 1251, 1288, 1333, 1380, 1399, 1423, 1454, 1472, 1661, 1764, 1784, 2981, 2996, 3046, 3059, 3154, 3160, 3161, 3179
Zero-point energy: 3.590 eV
Entropy at 298.15 K (vibrations below 60 cm^-1 counted as 60): 444.7 J/(mol K)
Rotational constants (GHz): 2.083, 0.660, 0.582

**OCc1ccc(-c2ccncc2)cc1, C12H11NO**

Frequencies (harmonic, cm-1): 28, 61, 69, 100, 162, 222, 277, 293, 350, 369, 387, 414, 464, 513, 565, 610, 645, 678, 718, 750, 761, 817, 836, 857, 870, 886, 968, 982, 988, 992, 1004, 1009, 1033, 1052, 1066, 1092, 1109, 1131, 1202, 1204, 1241, 1246, 1248, 1305, 1322, 1333, 1360, 1376, 1421, 1434, 1452, 1514, 1525, 1559, 1592, 1624, 1646, 1664, 3026, 3095, 3172, 3172, 3174, 3181, 3191, 3196, 3199, 3201, 3835
Zero-point energy: 5.507 eV
Entropy at 298.15 K (vibrations below 60 cm^-1 counted as 60): 449.8 J/(mol K)
Rotational constants (GHz): 2.599, 0.302, 0.278